Computed bond strengths (isolated molecules, 298.15 K, ±2 kJ/mol)

CC#CC(O)C=CC(=O)CC:

| bond | radicals formed | bond dissociation enthalpy (kJ/mol) |
| --- | --- | --- |
| C-H | CC#C[C](O)C=CC(=O)CC + hydrogen atom ([H]) | 263 |
| C-O | CC#C[CH]C=CC(=O)CC + hydroxyl radical ([OH]) | 287 |
| C-C | CC#CC(O)C=C[C]=O + ethyl radical ([CH2]C) | 350 |
| C-C | [CH2]C(=O)C=CC(O)C#CC + methyl radical ([CH3]) | 352 |
| C-C | CC#C[CH]O + [CH]=CC(=O)CC | 356 |
| C-C | [C]#CC + CCC(=O)C=C[CH]O | 378 |
| C-H | CC#CC(O)C=CC(=O)[CH]C + hydrogen atom ([H]) | 381 |
| C-H | [CH2]C#CC(O)C=CC(=O)CC + hydrogen atom ([H]) | 383 |
| C-C | [CH]=CC(O)C#CC + CC[C]=O | 404 |
| C-H | [CH2]CC(=O)C=CC(O)C#CC + hydrogen atom ([H]) | 425 |
| O-H | CC#CC([O])C=CC(=O)CC + hydrogen atom ([H]) | 450 |
| C-H | CC#CC(O)[C]=CC(=O)CC + hydrogen atom ([H]) | 451 |
| C-H | CC#CC(O)C=[C]C(=O)CC + hydrogen atom ([H]) | 452 |
| C-C | methyl radical ([CH3]) + [C]#CC(O)C=CC(=O)CC | 530 |

CC#CC(O)C=CC=O:

| bond | radicals formed | bond dissociation enthalpy (kJ/mol) |
| --- | --- | --- |
| C-H | CC#C[C](O)C=CC=O + hydrogen atom ([H]) | 265 |
| C-O | CC#C[CH]C=CC=O + hydroxyl radical ([OH]) | 288 |
| C-C | CC#C[CH]O + [CH]=CC=O | 362 |
| C-C | [C]#CC + O=CC=C[CH]O | 379 |
| C-H | CC#CC(O)C=C[C]=O + hydrogen atom ([H]) | 379 |
| C-H | [CH2]C#CC(O)C=CC=O + hydrogen atom ([H]) | 384 |
| C-C | [CH]=CC(O)C#CC + formyl radical ([CH]=O) | 409 |
| O-H | CC#CC([O])C=CC=O + hydrogen atom ([H]) | 451 |
| C-H | CC#CC(O)C=[C]C=O + hydrogen atom ([H]) | 460 |
| C-H | CC#CC(O)[C]=CC=O + hydrogen atom ([H]) | 461 |
| C-C | methyl radical ([CH3]) + [C]#CC(O)C=CC=O | 530 |

CC(=O)C(=O)C=CC(O)[SiH3]:

| bond | radicals formed | bond dissociation enthalpy (kJ/mol) |
| --- | --- | --- |
| C-Si | CC(=O)C(=O)C=C[CH]O + [SiH3] | 208 |
| C-H | CC(=O)C(=O)C=C[C](O)[SiH3] + hydrogen atom ([H]) | 303 |
| C-C | acetyl radical (C[C]=O) + O=[C]C=CC(O)[SiH3] | 308 |
| C-O | CC(=O)C(=O)C=C[CH][SiH3] + hydroxyl radical ([OH]) | 309 |
| C-C | methyl radical ([CH3]) + O=[C]C(=O)C=CC(O)[SiH3] | 353 |
| Si-H | CC(=O)C(=O)C=CC(O)[SiH2] + hydrogen atom ([H]) | 385 |
| C-C | [CH]=CC(=O)C(C)=O + O[CH][SiH3] | 394 |
| C-H | [CH2]C(=O)C(=O)C=CC(O)[SiH3] + hydrogen atom ([H]) | 398 |
| O-H | CC(=O)C(=O)C=CC([O])[SiH3] + hydrogen atom ([H]) | 405 |
| C-C | CC(=O)[C]=O + [CH]=CC(O)[SiH3] | 410 |
| C-H | CC(=O)C(=O)C=[C]C(O)[SiH3] + hydrogen atom ([H]) | 444 |
| C-H | CC(=O)C(=O)[C]=CC(O)[SiH3] + hydrogen atom ([H]) | 458 |

CC(=O)C(=O)C=CCO:

| bond | radicals formed | bond dissociation enthalpy (kJ/mol) |
| --- | --- | --- |
| C-H | CC(=O)C(=O)C=C[CH]O + hydrogen atom ([H]) | 276 |
| C-C | acetyl radical (C[C]=O) + O=[C]C=CCO | 307 |
| C-O | [CH2]C=CC(=O)C(C)=O + hydroxyl radical ([OH]) | 314 |
| C-C | methyl radical ([CH3]) + O=[C]C(=O)C=CCO | 353 |
| C-H | [CH2]C(=O)C(=O)C=CCO + hydrogen atom ([H]) | 402 |
| C-C | CC(=O)[C]=O + [CH]=CCO | 405 |
| C-C | [CH]=CC(=O)C(C)=O + [CH2]O | 413 |
| O-H | CC(=O)C(=O)C=CC[O] + hydrogen atom ([H]) | 443 |
| C-H | CC(=O)C(=O)C=[C]CO + hydrogen atom ([H]) | 448 |
| C-H | CC(=O)C(=O)[C]=CCO + hydrogen atom ([H]) | 455 |

CC(=O)C=CC(O)C(C)(C)C:

| bond | radicals formed | bond dissociation enthalpy (kJ/mol) |
| --- | --- | --- |
| C-C | CC(=O)C=C[CH]O + tert-butyl radical (C[C](C)C) | 272 |
| C-H | CC(=O)C=C[C](O)C(C)(C)C + hydrogen atom ([H]) | 280 |
| C-O | CC(=O)C=C[CH]C(C)(C)C + hydroxyl radical ([OH]) | 332 |
| C-C | methyl radical ([CH3]) + CC(C)(C)C(O)C=C[C]=O | 353 |
| C-C | C[C](C)C(O)C=CC(C)=O + methyl radical ([CH3]) | 365 |
| C-H | [CH2]C(=O)C=CC(O)C(C)(C)C + hydrogen atom ([H]) | 402 |
| C-C | acetyl radical (C[C]=O) + [CH]=CC(O)C(C)(C)C | 403 |
| C-C | [CH]=CC(C)=O + CC(C)(C)[CH]O | 409 |
| C-H | [CH2]C(C)(C)C(O)C=CC(C)=O + hydrogen atom ([H]) | 428 |
| C-H | CC(=O)C=[C]C(O)C(C)(C)C + hydrogen atom ([H]) | 442 |
| O-H | CC(=O)C=CC([O])C(C)(C)C + hydrogen atom ([H]) | 445 |
| C-H | CC(=O)[C]=CC(O)C(C)(C)C + hydrogen atom ([H]) | 452 |

CC(=O)CC(=O)C=CC(O)Cl:

| bond | radicals formed | bond dissociation enthalpy (kJ/mol) |
| --- | --- | --- |
| C-Cl | CC(=O)CC(=O)C=C[CH]O + chlorine atom ([Cl]) | 229 |
| C-H | CC(=O)CC(=O)C=C[C](O)Cl + hydrogen atom ([H]) | 290 |
| C-C | acetyl radical (C[C]=O) + [CH2]C(=O)C=CC(O)Cl | 320 |
| C-C | [CH2]C(C)=O + O=[C]C=CC(O)Cl | 327 |
| C-O | CC(=O)CC(=O)C=C[CH]Cl + hydroxyl radical ([OH]) | 329 |
| C-C | methyl radical ([CH3]) + O=[C]CC(=O)C=CC(O)Cl | 361 |
| C-H | CC(=O)[CH]C(=O)C=CC(O)Cl + hydrogen atom ([H]) | 384 |
| C-H | [CH2]C(=O)CC(=O)C=CC(O)Cl + hydrogen atom ([H]) | 404 |
| C-C | CC(=O)C[C]=O + [CH]=CC(O)Cl | 407 |
| C-C | [CH]=CC(=O)CC(C)=O + O[CH]Cl | 408 |
| O-H | CC(=O)CC(=O)C=CC([O])Cl + hydrogen atom ([H]) | 451 |
| C-H | CC(=O)CC(=O)C=[C]C(O)Cl + hydrogen atom ([H]) | 455 |
| C-H | CC(=O)CC(=O)[C]=CC(O)Cl + hydrogen atom ([H]) | 458 |

CC(=O)CC(=O)C=CC(O)c1ccco1:

| bond | radicals formed | bond dissociation enthalpy (kJ/mol) |
| --- | --- | --- |
| C-H | CC(=O)CC(=O)C=C[C](O)c1ccco1 + hydrogen atom ([H]) | 256 |
| C-O | CC(=O)CC(=O)C=C[CH]c1ccco1 + hydroxyl radical ([OH]) | 280 |
| C-C | acetyl radical (C[C]=O) + [CH2]C(=O)C=CC(O)c1ccco1 | 325 |
| C-C | [CH2]C(C)=O + O=[C]C=CC(O)c1ccco1 | 328 |
| C-C | CC(=O)CC(=O)C=C[CH]O + [c]1ccco1 | 334 |
| C-C | [CH]=CC(=O)CC(C)=O + O[CH]c1ccco1 | 350 |
| C-C | methyl radical ([CH3]) + O=[C]CC(=O)C=CC(O)c1ccco1 | 360 |
| C-H | CC(=O)[CH]C(=O)C=CC(O)c1ccco1 + hydrogen atom ([H]) | 392 |
| C-H | [CH2]C(=O)CC(=O)C=CC(O)c1ccco1 + hydrogen atom ([H]) | 402 |
| C-C | CC(=O)C[C]=O + [CH]=CC(O)c1ccco1 | 413 |
| O-H | CC(=O)CC(=O)C=CC([O])c1ccco1 + hydrogen atom ([H]) | 450 |
| C-H | CC(=O)CC(=O)C=[C]C(O)c1ccco1 + hydrogen atom ([H]) | 458 |
| C-H | CC(=O)CC(=O)[C]=CC(O)c1ccco1 + hydrogen atom ([H]) | 466 |
| C-H | CC(=O)CC(=O)C=CC(O)c1c[c]co1 + hydrogen atom ([H]) | 498 |
| C-H | CC(=O)CC(=O)C=CC(O)c1cc[c]o1 + hydrogen atom ([H]) | 501 |
| C-H | CC(=O)CC(=O)C=CC(O)c1[c]cco1 + hydrogen atom ([H]) | 504 |

CC(=O)NC(=O)C=CC(O)C#N:

| bond | radicals formed | bond dissociation enthalpy (kJ/mol) |
| --- | --- | --- |
| C-H | CC(=O)NC(=O)C=C[C](O)C#N + hydrogen atom ([H]) | 279 |
| C-O | CC(=O)NC(=O)C=C[CH]C#N + hydroxyl radical ([OH]) | 296 |
| C-C | [CH]=CC(=O)NC(C)=O + N#C[CH]O | 371 |
| C-C | methyl radical ([CH3]) + N#CC(O)C=CC(=O)N[C]=O | 384 |
| C-C | CC(=O)NC(=O)C=C[CH]O + [C]#N | 385 |
| C-H | [CH2]C(=O)NC(=O)C=CC(O)C#N + hydrogen atom ([H]) | 410 |
| C-C | CC(=O)N[C]=O + [CH]=CC(O)C#N | 415 |
| C-N | acetyl radical (C[C]=O) + N#CC(O)C=CC([NH])=O | 421 |
| C-N | CC([NH])=O + N#CC(O)C=C[C]=O | 422 |
| C-H | CC(=O)NC(=O)C=[C]C(O)C#N + hydrogen atom ([H]) | 455 |
| C-H | CC(=O)NC(=O)[C]=CC(O)C#N + hydrogen atom ([H]) | 457 |
| O-H | CC(=O)NC(=O)C=CC([O])C#N + hydrogen atom ([H]) | 460 |
| N-H | CC(=O)[N]C(=O)C=CC(O)C#N + hydrogen atom ([H]) | 477 |